**Calculated proton affinities (gas phase, 298.15 K, ±0.5 kcal/mol)**

FC1CCCCS1:

ion formed	atom	proton affinity (kcal/mol)
FC1CCCC[SH+]1	S	195.5

CC(C)(CO)C1CC1:

ion formed	atom	proton affinity (kcal/mol)
CC(C)(C[OH2+])C1CC1	O	196.1

CC(=O)CCC(N)C#N:

ion formed	atom	proton affinity (kcal/mol)
CC(=O)CCC([NH3+])C#N	N	217.9
CC(=O)CCC(N)C#[NH+]	N	193.4